# Calculated isomers of C12H11NS (isolated molecules, 298.15 K, ±0.03 eV)

isomer,enthalpy above the lowest of these (eV)
Sc1cc(Cc2ccccc2)ccn1,0.052
CSc1cccnc1-c1ccccc1,0.226
CSc1ccnc(-c2ccccc2)c1,0.050
Sc1ccc(Cc2ccccc2)nc1,0.135
Sc1ncccc1Cc1ccccc1,0.030
Sc1ccc(Cc2ccccc2)cn1,0.079
Sc1ccnc(Cc2ccccc2)c1,0.075
CSc1cc(-c2ccccc2)ccn1,0.000
CSc1ncccc1-c1ccccc1,0.066
c1ccc(-c2csc(C3CC3)n2)cc1,0.717
Sc1cccnc1Cc1ccccc1,0.072
CSc1ccc(-c2ccccc2)nc1,0.151